# Tautomeric equilibria, computed (isolated molecules, 298.15 K, from a machine-learned potential, ±0.4 kcal/mol)

tautomer A: tautomer B | ΔH (A to B) (kcal/mol) | ΔG (A to B) (kcal/mol)
- CN(C)COCC(N)=O: CN(C)COCC(=N)O | 12.1 | 12.6
- CN(C)COCC(N)=O: CN(C)COC=C(N)O | 21.6 | 23.0
- CN(C)COC[N+](=O)[O-]: CN(C)COC=[N+]([O-])O | 13.3 | 13.1